**Computed conformers (gas phase, atoms numbered as in the SMILES, hydrogens last, ±0.1 kcal/mol)**

NN[C@H]1CCC[C@H]2[C@H]1NCO[C@H]2NO:

conformer	shape	relative energy (kcal/mol)
1	H15-N1-N2-C3 -32°; N1-N2-C3-C4 72°; O11-C12-N13-O14 -147°; C12-N13-O14-H32 -128°; N2 on C3 axial; C12 on C7 equatorial; N9 on C8 equatorial; C6 on C7 equatorial; C3 on C8 equatorial; N13 on C12 axial	0.00
2	H15-N1-N2-C3 -32°; N1-N2-C3-C4 73°; O11-C12-N13-O14 84°; C12-N13-O14-H32 -126°; N2 on C3 axial; C12 on C7 equatorial; N9 on C8 equatorial; C6 on C7 equatorial; C3 on C8 equatorial; N13 on C12 axial	1.84
3	H15-N1-N2-C3 -87°; N1-N2-C3-C4 71°; O11-C12-N13-O14 -144°; C12-N13-O14-H32 -127°	1.87
4	H15-N1-N2-C3 71°; N1-N2-C3-C4 69°; O11-C12-N13-O14 -55°; C12-N13-O14-H32 -125°; N2 on C3 axial; C12 on C7 equatorial; N9 on C8 equatorial; C6 on C7 equatorial; C3 on C8 equatorial; N13 on C12 axial	2.93
5	H15-N1-N2-C3 74°; N1-N2-C3-C4 144°; O11-C12-N13-O14 -51°; C12-N13-O14-H32 39°; hydrogen bond O14-H···O11 2.12 Å	4.32

NN[C@H]1CCC[C@H]2[C@H]1NCO[C@@H]2NO:

conformer	shape	relative energy (kcal/mol)
1	H15-N1-N2-C3 86°; N1-N2-C3-C4 72°; O11-C12-N13-O14 -60°; C12-N13-O14-H32 -125°; hydrogen bond N2-H···N9 2.29 Å	0.00
2	H15-N1-N2-C3 86°; N1-N2-C3-C4 72°; O11-C12-N13-O14 78°; C12-N13-O14-H32 -107°; hydrogen bond N2-H···N9 2.29 Å	0.58
3	H15-N1-N2-C3 -37°; N1-N2-C3-C4 158°; O11-C12-N13-O14 -58°; C12-N13-O14-H32 46°; N2 on C3 axial; C12 on C7 equatorial; N9 on C8 equatorial; C6 on C7 equatorial; C3 on C8 equatorial; N13 on C12 equatorial; hydrogen bond O14-H···O11 2.19 Å	1.16
4	H15-N1-N2-C3 74°; N1-N2-C3-C4 160°; O11-C12-N13-O14 -58°; C12-N13-O14-H32 46°; N2 on C3 axial; C12 on C7 equatorial; N9 on C8 equatorial; C6 on C7 equatorial; C3 on C8 equatorial; N13 on C12 equatorial; hydrogen bond N1-H···N9 2.20 Å; hydrogen bond O14-H···O11 2.19 Å	2.59
5	H15-N1-N2-C3 -90°; N1-N2-C3-C4 54°; O11-C12-N13-O14 -57°; C12-N13-O14-H32 46°; N2 on C3 axial; C12 on C7 equatorial; N9 on C8 equatorial; C6 on C7 equatorial; C3 on C8 equatorial; N13 on C12 equatorial; hydrogen bond O14-H···O11 2.17 Å	3.20

NN[C@H]1CCC[C@H]2CCC[C@H](Br)C[C@H]2C1:

conformer	shape	relative energy (kcal/mol)
1	H16-N1-N2-C3 156°; N1-N2-C3-C4 163°	0.00
2	H16-N1-N2-C3 30°; N1-N2-C3-C4 70°	1.08
3	H16-N1-N2-C3 -32°; N1-N2-C3-C4 60°	1.20
4	H16-N1-N2-C3 85°; N1-N2-C3-C4 -70°	1.25
5	H16-N1-N2-C3 33°; N1-N2-C3-C4 171°	1.73

NN[C@H]1CCC[C@H]2CCC[C@@H](Br)C[C@H]2C1:

conformer	shape	relative energy (kcal/mol)
1	H16-N1-N2-C3 -85°; N1-N2-C3-C4 174°	0.00
2	H16-N1-N2-C3 89°; N1-N2-C3-C4 -60°	0.59
3	H16-N1-N2-C3 -85°; N1-N2-C3-C4 -59°	0.78
4	H16-N1-N2-C3 -86°; N1-N2-C3-C4 67°	1.28
5	H16-N1-N2-C3 86°; N1-N2-C3-C4 64°	2.19

NN[C@H]1CCC[C@H]2CS[C@H]3CCC[C@@H]3N[C@H]2O1:

conformer	shape	relative energy (kcal/mol)
1	H18-N1-N2-C3 -86°; N1-N2-C3-C4 -173°	0.00
2	H18-N1-N2-C3 -80°; N1-N2-C3-C4 -60°	0.00
3	H18-N1-N2-C3 81°; N1-N2-C3-C4 172°	1.08
4	H18-N1-N2-C3 160°; N1-N2-C3-C4 -63°	2.54
5	H18-N1-N2-C3 157°; N1-N2-C3-C4 172°; hydrogen bond N1-H···O17 2.20 Å	3.05

NN[C@H]1CCC[C@H]2CS[C@@H]3CCC[C@H]3N[C@@H]2O1:

conformer	shape	relative energy (kcal/mol)
1	H18-N1-N2-C3 -31°; N1-N2-C3-C4 -69°	0.00
2	H18-N1-N2-C3 162°; N1-N2-C3-C4 -62°	1.12
3	H18-N1-N2-C3 -24°; N1-N2-C3-C4 170°	1.52
4	H18-N1-N2-C3 -87°; N1-N2-C3-C4 67°	1.57
5	H18-N1-N2-C3 -87°; N1-N2-C3-C4 -170°	2.25